## Computed isomers (isolated molecules, 298.15 K)

### C7H7NO2 (±1.9 kJ/mol)

isomer,relative enthalpy (kJ/mol)
2-carboxymethylpyridine (O=C(O)Cc1ccccn1),0
3-carboxymethylpyridine (O=C(O)Cc1cccnc1),15
2-acetoxypyridine (CC(=O)Oc1ccccn1),36
3-acetoxypyridine (CC(=O)Oc1cccnc1),56
2-methoxycarbonylpyridine (COC(=O)c1ccccn1),58
O=Cc1cccnc1CO,101
O=Cc1ncccc1CO,103
N#Cc1ccc(CCO)o1,158
Oc1cccnc1[C@H]1CO1,173
COCc1ccc(C#N)o1,211
Cc1ccc(ON=O)cc1,299
C=Cc1cccnc1OO,353

### C19H34O2 (±1.3 kJ/mol)

isomer,relative enthalpy (kJ/mol)
OC[C@H]1CCCCC[C@H]([C@H](O)C2C[C@@H]3CCCC[C@H]3C2)C1,0
OC[C@H]1CCCCC[C@H]([C@H](O)[C@@H]2C[C@@H]3CCCC[C@@H]3C2)C1,1
OC[C@H]1CCCCC[C@H]([C@H](O)[C@H]2C[C@@H]3CCCC[C@@H]3C2)C1,4
OC[C@H]1CCCCC[C@H]([C@@H](O)C2C[C@H]3CCCC[C@@H]3C2)C1,11

### C8H8O (±0.8 kJ/mol)

isomer,relative enthalpy (kJ/mol)
CC#C[C@H]1O[C@@H]1C#CC,0
CC#C[C@H]1O[C@H]1C#CC,2

### C8H17NO (±0.8 kJ/mol)

isomer,relative enthalpy (kJ/mol)
C/N=C(\CC(C)(C)C)OC,0
C/N=C(/CC(C)(C)C)OC,23

### C6H13ClOS (±0.8 kJ/mol)

isomer,relative enthalpy (kJ/mol)
CC[C@H](Cl)CC[S@](C)=O,0
CC[C@H](Cl)CC[S@@](C)=O,1

### C12H12N2O (±1 kJ/mol)

isomer,relative enthalpy (kJ/mol)
C=C[C@H](O)N/C=C/c1ccc(C#N)cc1,0
C=C[C@H](O)N/C=C\c1ccc(C#N)cc1,3

### C3H6N2O3Si (±0.8 kJ/mol)

isomer,relative enthalpy (kJ/mol)
O=C1N[C@H]([SiH3])[C@@H]1[N+](=O)[O-],0
O=C1N[C@H]([SiH3])[C@H]1[N+](=O)[O-],1

### C14H25O4PS (±1.3 kJ/mol)

isomer,relative enthalpy (kJ/mol)
CO[C@]1(P(C)C)CCCCC[C@H]2OC[C@@H](C(=O)O)[C@@]21S,0
CO[C@]1(P(C)C)CCCCC[C@H]2OC[C@H](C(=O)O)[C@@]21S,8
CO[C@]1(P(C)C)CCCCC[C@H]2OC[C@H](C(=O)O)[C@]21S,20
CO[C@]1(P(C)C)CCCCC[C@H]2OC[C@@H](C(=O)O)[C@]21S,33